Heats of reaction (computed, gas phase, 298.15 K, from a machine-learned potential, ±3 kJ/mol)

{"reaction": "CS(=O)(=O)N1CC1N + chlorine (ClCl) -> NC1CN1S(=O)(=O)CCl + hydrogen chloride (Cl)", "heat_of_reaction_kj_per_mol": -96.2}
{"reaction": "CS(=O)(=O)N1CC1N + chlorine (ClCl) -> CS(=O)(=O)N1C(N)C1Cl + hydrogen chloride (Cl)", "heat_of_reaction_kj_per_mol": -113.8}
{"reaction": "CS(=O)C1CN1CCl + chlorine (ClCl) -> CS(=O)C1C(Cl)N1CCl + hydrogen chloride (Cl)", "heat_of_reaction_kj_per_mol": -112.5}
{"reaction": "CS(=O)C1CN1CCl + chlorine (ClCl) -> CS(=O)C1(Cl)CN1CCl + hydrogen chloride (Cl)", "heat_of_reaction_kj_per_mol": -108.4}
{"reaction": "CS(=O)N1CC1CO + chlorine (ClCl) -> CS(=O)N1CC1C(O)Cl + hydrogen chloride (Cl)", "heat_of_reaction_kj_per_mol": -144.2}
{"reaction": "CS(=O)N1CC1CO + methane (C) -> CC1CN1S(C)=O + methanol (CO)", "heat_of_reaction_kj_per_mol": 26.6}